Molecules in contact (computed, isolated molecules, best geometry found, against the relaxed molecules far apart, ±0.4 kJ/mol)

| pair | energy gained on contact (kJ/mol) | closest contact |
| --- | --- | --- |
| [C-]#[N+]CC=O with CO | 25.9 | H···O 2.64 Å |